Enthalpies of isomers (calculated, isolated molecules, 298.15 K)

C9H15N3O4S2 (±1.2 kJ/mol)

isomer                                            ΔH relative to the lowest isomer listed (kJ/mol)
CCO[C@@]1(C#N)[C@H](/C=N/O)CS[C@H]1S(=O)(=O)CN    0.0
CCO[C@@]1(C#N)[C@@H](/C=N/O)CS[C@@H]1S(=O)(=O)CN  7.0
CCO[C@@]1(C#N)[C@H](/C=N/O)CS[C@@H]1S(=O)(=O)CN   20.4
CCO[C@@]1(C#N)[C@H](/C=N\O)CS[C@@H]1S(=O)(=O)CN   25.8

C12H9ClN2O2 (±1.1 kJ/mol)

isomer                                     ΔH relative to the lowest isomer listed (kJ/mol)
N#Cc1ccc([C@@H]2C(=O)NC(=O)[C@H]2CCl)cc1   0.0
N#Cc1ccc([C@@H]2C(=O)NC(=O)[C@@H]2CCl)cc1  7.4

C3H8N2O (±0.7 kJ/mol)

isomer       ΔH relative to the lowest isomer listed (kJ/mol)
C/N=C(\N)CO  0.0
C/N=C(/N)CO  18.7

C8H11N (±0.8 kJ/mol)

isomer                    ΔH relative to the lowest isomer listed (kJ/mol)
C#C[C@@H]1N[C@H]1C1CCC1   0.0
C#C[C@@H]1N[C@@H]1C1CCC1  4.2

C4H10BNO2 (±0.8 kJ/mol)

isomer         ΔH relative to the lowest isomer listed (kJ/mol)
NC/C=C\CB(O)O  0.0
NC/C=C/CB(O)O  17.0

C4H9NO3 (±1.5 kJ/mol)

isomer                 ΔH relative to the lowest isomer listed (kJ/mol)
COC(=O)OCCN            0.0
OCC/C(CO)=N/O          184.6
CC(=O)N[C@@H](C)OO     196.6
CC(C)(O)C[N+](=O)[O-]  236.0

C5H11O2P (±1.5 kJ/mol)

isomer              ΔH relative to the lowest isomer listed (kJ/mol)
CP(C)[C@@H](O)CC=O  0.0
CP(C)[C@@H](C=O)CO  2.1
CP(C)C1COOC1        247.1
CP(C)/C=C\COO       283.3

C3H7N3O (±1.4 kJ/mol)

isomer         ΔH relative to the lowest isomer listed (kJ/mol)
N/C=N\C(=O)CN  0.0
OCN1CCN=N1     179.0
CON1CCN=N1     346.9